**Computed deprotonation enthalpy by substituent (gas phase, 298.15 K, machine-learned potential, ±0.5 kcal/mol)**

substituent      molecule           product                deprotonation enthalpy (kcal/mol)
2-hydroxyethyl   O=CCCC(=O)CCO      O=C[CH-]CC(=O)CCO      344.0
acetyl           CC(=O)C(=O)CCC=O   CC(=O)C(=O)C[CH-]C=O   348.0
bromo            O=CCCC(=O)Br       O=C[CH-]CC(=O)Br       349.1
chloromethyl     O=CCCC(=O)CCl      O=C[CH-]CC(=O)CCl      350.3
methoxycarbonyl  COC(=O)C(=O)CCC=O  COC(=O)C(=O)C[CH-]C=O  350.8
vinyl            C=CC(=O)CCC=O      C=CC(=O)C[CH-]C=O      352.0
aminomethyl      NCC(=O)CCC=O       NCC(=O)C[CH-]C=O       352.7
2-furyl          O=CCCC(=O)c1ccco1  O=C[CH-]CC(=O)c1ccco1  357.1